Reaction thermochemistry (calculated, gas phase, 298.15 K, from a machine-learned potential, ±0.02 eV)

reaction	type	ΔH (eV)
COC(=O)C(C)=C=O + chlorine, ClCl → COC(=O)C(=C=O)CCl + hydrogen chloride, Cl	chlorination of a saturated carbon	-1.152
COC(=O)C(C)=C=O + water, O → CC(=C=O)C(=O)O + methanol, CO	hydrolysis of the C(=O)-O bond	0.208
COC(=O)C(C)=C=O + methane, C → ethane, CC + COC(=O)C=C=O	exchange of groups with methane	0.177
COC(=O)C(C)=C=O + chlorine, ClCl → CC(=C=O)C(=O)OCCl + hydrogen chloride, Cl	chlorination of a saturated carbon	-1.230
CC(C)(CS)C1CC1 + chlorine, ClCl → CC(C)(CS)C1CC1Cl + hydrogen chloride, Cl	chlorination of a saturated carbon	-1.273
CC(C)(CS)C1CC1 + chlorine, ClCl → CC(C)(CS)C1(Cl)CC1 + hydrogen chloride, Cl	chlorination of a saturated carbon	-1.323
CC(C)(CS)C1CC1 + hydrogen, [H][H] → CCCC(C)(C)CS	opening of the three-membered ring with hydrogen	-1.576
CC(C)(CS)C1CC1 + methane, C → CC(C)CS + methylcyclopropane, CC1CC1	exchange of groups with methane	0.192
CC(O)C1CO1 + chlorine, ClCl → CC(O)C1OC1Cl + hydrogen chloride, Cl	chlorination of a saturated carbon	-1.317
CC(O)C1CO1 + water, O → CC(O)C(O)CO	opening of the epoxide with water	-0.991
CC(O)C1CO1 → acetyloxirane, CC(=O)C1CO1 + hydrogen, [H][H]	loss of hydrogen from the alcohol	0.720
CC(O)C1CO1 + chlorine, ClCl → CC(O)(Cl)C1CO1 + hydrogen chloride, Cl	chlorination of a saturated carbon	-1.502
CCC(=O)Br + chlorine, ClCl → O=C(Br)CCCl + hydrogen chloride, Cl	chlorination of a saturated carbon	-1.140
CCC(=O)Br + chlorine, ClCl → CC(Cl)C(=O)Br + hydrogen chloride, Cl	chlorination of a saturated carbon	-1.068
CCC(=O)Br + hydrogen chloride, Cl → CCC(=O)Cl + hydrogen bromide, Br	exchange of bromine for chlorine	0.044
CCC(=O)Br + methane, C → propane, CCC + O=CBr	exchange of groups with methane	0.530
COCNC(=O)CC=O + hydrogen, [H][H] → COCNC(=O)CCO	hydrogenation of the C=O bond	-0.866
COCNC(=O)CC=O + methane, C → formaldehyde, C=O + CCC(=O)NCOC	exchange of groups with methane	0.432
COCNC(=O)CC=O + chlorine, ClCl → O=CCC(=O)NCOCCl + hydrogen chloride, Cl	chlorination of a saturated carbon	-1.345
COCNC(=O)CC=O + water, O → COCNC(=O)CC(O)O	hydration of the carbonyl group	-0.456
O=CCC(O)O + methylamine, CN → CN=CCC(O)O + water, O	imine formation with methylamine	-0.279
O=CCC(O)O + methanol, CO → COC(O)CC(O)O	addition of methanol to the carbonyl group	-0.673
O=CCC(O)O → O=CCC(=O)O + hydrogen, [H][H]	loss of hydrogen from the alcohol	0.204
O=CCC(O)O + chlorine, ClCl → O=CC(Cl)C(O)O + hydrogen chloride, Cl	chlorination of a saturated carbon	-1.143
CC(=O)NC=CCC#N + water, O → CC(=O)NC(O)CCC#N	addition of water to the C=C bond	-0.663
CC(=O)NC=CCC#N + hydrogen, [H][H] → CC(=O)NCCCC#N	hydrogenation of the C=C bond	-1.208
CC(=O)NC=CCC#N + hydrogen chloride, Cl → CC(=O)NCC(Cl)CC#N	addition of hydrogen chloride to the C=C bond	-0.574
CC(=O)NC=CCC#N + bromine, BrBr → CC(=O)NC(Br)C(Br)CC#N	addition of bromine to the C=C bond	-1.020
Nc1ncsn1 + chlorine, ClCl → Nc1nsc(Cl)n1 + hydrogen chloride, Cl	chlorination of the aromatic ring	-1.158
Nc1ncsn1 + nitric acid, O[N+](=O)[O-] → Nc1nsc([N+](=O)[O-])n1 + water, O	nitration of the aromatic ring with nitric acid	-0.926
CC(=O)CCOC=O + chlorine, ClCl → CC(=O)CC(Cl)OC=O + hydrogen chloride, Cl	chlorination of a saturated carbon	-1.278
CC(=O)CCOC=O + methanol, CO → COC(C)(O)CCOC=O	addition of methanol to the carbonyl group	-0.426
CC(=O)CCOC=O + hydrogen peroxide, OO → CC(=O)CCOC(=O)O + water, O	oxidation of the C(=O)-H group with hydrogen peroxide	-3.528
CC(=O)CCOC=O + chlorine, ClCl → CC(=O)C(Cl)COC=O + hydrogen chloride, Cl	chlorination of a saturated carbon	-1.154
C[Si](C)(C)NC(N)=O + water, O → C[Si](C)(C)NC(=O)O + ammonia, N	hydrolysis of the C(=O)-N bond	-0.053
C[Si](C)(C)NC(N)=O + chlorine, ClCl → C[Si](C)(CCl)NC(N)=O + hydrogen chloride, Cl	chlorination of a saturated carbon	-1.121
C[Si](C)(C)NC(N)=O + water, O → C[Si](C)(C)N + NC(=O)O	hydrolysis of the C(=O)-N bond	0.154
ON1CCN(S)CC1 + chlorine, ClCl → ON1CCN(S)C(Cl)C1 + hydrogen chloride, Cl	chlorination of a saturated carbon	-1.429
ON1CCN(S)CC1 + chlorine, ClCl → ON1CCN(S)CC1Cl + hydrogen chloride, Cl	chlorination of a saturated carbon	-1.400
CC(C=O)CCO + hydrogen peroxide, OO → CC(CCO)C(=O)O + water, O	oxidation of the C(=O)-H group with hydrogen peroxide	-3.844
CC(C=O)CCO + methylamine, CN → CN=CC(C)CCO + water, O	imine formation with methylamine	-0.274
CC(C=O)CCO + hydrogen cyanide, C#N → CC(CCO)C(O)C#N	addition of hydrogen cyanide to the carbonyl group	-0.565
CC(C=O)CCO + hydroxylamine, NO → CC(C=NO)CCO + water, O	oxime formation	-0.581